## Calculated isomers (gas phase, 298.15 K, machine-learned potential, ±0.3 kcal/mol)

### C12H18ClF3N3O2P

isomer: ΔH relative to the lowest isomer listed (kcal/mol)
C[C@H]1C[C@H](Oc2nc([P@@](C)COC(F)(F)F)n[nH]2)CC[C@@H]1Cl: 0.0
C[C@H]1C[C@@H](Oc2nc([P@](C)COC(F)(F)F)n[nH]2)CC[C@H]1Cl: 2.5
C[C@H]1C[C@H](Oc2nc([P@](C)COC(F)(F)F)n[nH]2)CC[C@@H]1Cl: 3.6
C[C@H]1C[C@H](Oc2nc([P@@](C)COC(F)(F)F)n[nH]2)CC[C@H]1Cl: 3.7

### C9H17N5O2S3

CN(C)CN([C@H]1C[C@H](S)[C@H](O)S1)[C@H](O)c1nnsn1: 0.0
CN(C)CN([C@H]1C[C@H](S)[C@@H](O)S1)[C@H](O)c1nnsn1: 0.3
CN(C)CN([C@H]1C[C@H](S)[C@H](O)S1)[C@@H](O)c1nnsn1: 0.5
CN(C)CN([C@H]1C[C@@H](S)[C@H](O)S1)[C@H](O)c1nnsn1: 2.0

### C6H7F3O

C=C(C)/C=C/OC(F)(F)F: 0.0
C=C(C)/C=C\OC(F)(F)F: 1.5